Computed enthalpies of isomers (gas phase, 298.15 K, ±0.6 kcal/mol)

C13H23NO:

| isomer | relative enthalpy (kcal/mol) |
| --- | --- |
| CC(C)[C@@H]1CCC[C@]2(C(N)=O)CCC[C@H]12 | 0.0 |
| C1CC[C@@]23CCCC[C@H]2OCNC[C@H]3C1 | 25.3 |
| C1CC[C@@]23CCOCN[C@@H]2CCC[C@@H]3C1 | 26.8 |
| C1CC[C@@H]2C[C@H]3CNCC[C@@H]3OC[C@H]2C1 | 28.5 |
| CC(=O)[C@@H]1CC[C@H]2CCCCC[C@@H]2NC1 | 30.2 |
| C1CCC(C[C@@H]2CO[C@@H]3CCCN[C@H]23)C1 | 32.5 |

C6H12N3OP:

| isomer | relative enthalpy (kcal/mol) |
| --- | --- |
| CCOC[P@@](C)c1nc[nH]n1 | 0.0 |
| CCOc1cnn(P(C)C)n1 | 0.2 |
| CCOC[P@@](C)c1c[nH]nn1 | 16.5 |